# Conformers of C=C/C=C\OCC(=C)N, calculated (isolated molecules, atoms numbered as in the SMILES, hydrogens last, ±0.1 kcal/mol)

conformer: shape | relative energy (kcal/mol)
- 1: C1-C2-C3-C4 -180°; C3-C4-O5-C6 -174°; C4-O5-C6-C7 68°; O5-C6-C7-C8 -132°; C6-C7-N9-H19 -34° | 0.00
- 2: C1-C2-C3-C4 179°; C3-C4-O5-C6 167°; C4-O5-C6-C7 168°; O5-C6-C7-C8 132°; C6-C7-N9-H19 167° | 0.93
- 3: C1-C2-C3-C4 9°; C3-C4-O5-C6 159°; C4-O5-C6-C7 -70°; O5-C6-C7-C8 134°; C6-C7-N9-H19 36° | 1.77
- 4: C1-C2-C3-C4 179°; C3-C4-O5-C6 -172°; C4-O5-C6-C7 80°; O5-C6-C7-C8 0°; C6-C7-N9-H19 -167° | 2.36
- 5: C1-C2-C3-C4 -179°; C3-C4-O5-C6 -167°; C4-O5-C6-C7 -172°; O5-C6-C7-C8 11°; C6-C7-N9-H19 173° | 3.31